## Tautomers (calculated, isolated molecules, 298.15 K, from a machine-learned potential, ±0.8 kcal/mol)

tautomer A: tautomer B | ΔH (A to B) (kcal/mol) | ΔG (A to B) (kcal/mol)
COCNN=c1[nH]nc(OC(F)(F)F)cc1CF: COCNNc1nnc(OC(F)(F)F)cc1CF | -3.6 | -3.4
COCN=NC1=C(CF)C=C(OC(F)(F)F)NN1: COCNNc1nnc(OC(F)(F)F)cc1CF | -31.0 | -30.0